**Tautomers, calculated (isolated molecules, 298.15 K, ±2 kJ/mol)**

tautomer A,tautomer B,ΔH (A to B) (kJ/mol),ΔG (A to B) (kJ/mol)
CC#CC(CN)C(=O)O,CC#CC(CN)=C(O)O,53,55
CC#CC(CS(C)(=O)=O)C(=O)O,CC#CC(CS(C)(=O)=O)=C(O)O,41,44
CC#CC(CS(C)=O)C(=O)O,CC#CC(CS(C)=O)=C(O)O,34,36
CC#CCC(C(=O)O)C1CO1,CC#CCC(=C(O)O)C1CO1,81,82
CC(=O)C(C)C(=O)O,C=C(O)C(C)C(=O)O,40,42
CC(=O)C(C)C(=O)O,C=C(O)C(C)=C(O)O,112,114
CC(=O)C(C)C(=O)O,CC(O)=C(C)C(=O)O,11,8
CC(=O)C(C)C(=O)O,CC(=O)C(C)=C(O)O,19,20
CC(=O)C(CC#N)C(=O)O,C=C(O)C(CC#N)C(=O)O,46,50
CC(=O)C(CC#N)C(=O)O,CC(O)=C(CC#N)C(=O)O,-5,-2
CC(=O)C(CC#N)C(=O)O,CC(=O)C(CC#N)=C(O)O,20,25
CC(=O)C(CC#N)C(=O)O,C=C(O)C(CC#N)=C(O)O,112,116
CC(=O)CC(C)C(=O)O,C=C(O)CC(C)C(=O)O,48,53
CC(=O)CC(C)C(=O)O,C=C(O)CC(C)=C(O)O,147,150
CC(=O)CC(C)C(=O)O,CC(O)=CC(C)=C(O)O,127,128
CC(=O)CC(C)C(=O)O,CC(O)=CC(C)C(=O)O,39,44
CC(=O)CC(CBr)C(=O)O,CC(O)=CC(CBr)C(=O)O,50,54
CC(=O)CC(CBr)C(=O)O,C=C(O)CC(CBr)=C(O)O,135,138
CC(=O)CC(CBr)C(=O)O,C=C(O)CC(CBr)C(=O)O,51,57
CC(=O)CC(CBr)C(=O)O,CC(O)=CC(CBr)=C(O)O,119,120
CC(=O)CC(CCC#N)C(=O)O,C=C(O)CC(CCC#N)C(=O)O,42,46
CC(=O)CC(CCC#N)C(=O)O,C=C(O)CC(CCC#N)=C(O)O,136,137
CC(=O)CC(CCC#N)C(=O)O,CC(O)=CC(CCC#N)C(=O)O,37,38
CC(=O)CC(CCC#N)C(=O)O,CC(=O)CC(CCC#N)=C(O)O,80,80
CC(=O)CCC(C(=O)O)N(C)C,C=C(O)CCC(=C(O)O)N(C)C,136,138
CC(=O)CCC(C(=O)O)N(C)C,C=C(O)CCC(C(=O)O)N(C)C,45,51
CC(=O)CCC(C(=O)O)N(C)C,CC(O)=CCC(=C(O)O)N(C)C,121,124
CC(=O)CCC(C(=O)O)N(C)C,CC(O)=CCC(C(=O)O)N(C)C,27,34
CC(=O)CCC(C(=O)O)c1ccc(C#N)cc1,C=C(O)CCC(C(=O)O)c1ccc(C#N)cc1,50,52
CC(=O)CCC(C(=O)O)c1ccc(C#N)cc1,CC(O)=CCC(C(=O)O)c1ccc(C#N)cc1,39,44
CC(=O)CCC(C(=O)O)c1ccc(C#N)cc1,CC(O)=CCC(=C(O)O)c1ccc(C#N)cc1,131,134
CC(=O)CCC(C(=O)O)c1ccc(C#N)cc1,C=C(O)CCC(=C(O)O)c1ccc(C#N)cc1,131,137
CC(=O)CCC(CN)C(=O)O,C=C(O)CCC(CN)=C(O)O,144,142
CC(=O)CCC(CN)C(=O)O,C=C(O)CCC(CN)C(=O)O,58,61
CC(=O)CCC(CN)C(=O)O,CC(=O)CCC(CN)=C(O)O,88,85
CC(=O)CCC(CN)C(=O)O,CC(O)=CCC(CN)C(=O)O,35,38